**Calculated bond strengths (isolated molecules, 298.15 K, ±2 kJ/mol)**

O=C(NCS)OCS

bond  radicals formed                           bond dissociation enthalpy (kJ/mol)
N-H   O=C([N]CS)OCS + hydrogen atom ([H])       454
C-N   O=[C]OCS + [NH]CS                         430
C-O   O=[C]NCS + [O]CS                          419
C-H   O=C(NCS)O[CH]S + hydrogen atom ([H])      406
C-H   O=C(N[CH]S)OCS + hydrogen atom ([H])      387
C-N   [NH]C(=O)OCS + [CH2]S                     382
S-H   O=C(NC[S])OCS + hydrogen atom ([H])       370
S-H   O=C(NCS)OC[S] + hydrogen atom ([H])       368
C-O   [O]C(=O)NCS + [CH2]S                      354
C-S   [CH2]OC(=O)NCS + sulfanyl radical ([SH])  313
C-S   [CH2]NC(=O)OCS + sulfanyl radical ([SH])  290

O=C(NCS)OC[N+](=O)[O-]

bond  radicals formed                                      bond dissociation enthalpy (kJ/mol)
N-H   O=C([N]CS)OC[N+](=O)[O-] + hydrogen atom ([H])       457
C-N   O=[C]OC[N+](=O)[O-] + [NH]CS                         443
C-O   O=[C]NCS + [O]C[N+](=O)[O-]                          418
C-H   O=C(NCS)O[CH][N+](=O)[O-] + hydrogen atom ([H])      417
C-H   O=C(N[CH]S)OC[N+](=O)[O-] + hydrogen atom ([H])      389
C-N   [NH]C(=O)OC[N+](=O)[O-] + [CH2]S                     387
C-O   [O]C(=O)NCS + [CH2][N+](=O)[O-]                      373
S-H   O=C(NC[S])OC[N+](=O)[O-] + hydrogen atom ([H])       370
C-S   [CH2]NC(=O)OC[N+](=O)[O-] + sulfanyl radical ([SH])  291
C-N   [CH2]OC(=O)NCS + O=[N+][O-]                          248

O=C(NC[N+](=O)[O-])OCC(F)(F)F

bond  radicals formed                                         bond dissociation enthalpy (kJ/mol)
C-F   O=C(NC[N+](=O)[O-])OC[C](F)F + fluorine atom ([F])      530
N-H   O=C([N]C[N+](=O)[O-])OCC(F)(F)F + hydrogen atom ([H])   471
C-N   O=[C]OCC(F)(F)F + [NH]C[N+](=O)[O-]                     429
C-O   O=[C]NC[N+](=O)[O-] + [O]CC(F)(F)F                      425
C-H   O=C(NC[N+](=O)[O-])O[CH]C(F)(F)F + hydrogen atom ([H])  421
C-N   [NH]C(=O)OCC(F)(F)F + [CH2][N+](=O)[O-]                 410
C-C   [CH2]OC(=O)NC[N+](=O)[O-] + F[C](F)F                    403
C-H   O=C(N[CH][N+](=O)[O-])OCC(F)(F)F + hydrogen atom ([H])  380
C-O   [O]C(=O)NC[N+](=O)[O-] + [CH2]C(F)(F)F                  377
C-N   [CH2]NC(=O)OCC(F)(F)F + O=[N+][O-]                      233

O=C(NC[N+](=O)[O-])OCC1CC1

bond  radicals formed                                      bond dissociation enthalpy (kJ/mol)
N-H   O=C([N]C[N+](=O)[O-])OCC1CC1 + hydrogen atom ([H])   468
C-H   O=C(NC[N+](=O)[O-])OCC1[CH]C1 + hydrogen atom ([H])  456
C-H   O=C(NC[N+](=O)[O-])OC[C]1CC1 + hydrogen atom ([H])   449
C-O   O=[C]NC[N+](=O)[O-] + [O]CC1CC1                      429
C-N   O=[C]OCC1CC1 + [NH]C[N+](=O)[O-]                     424
C-C   [CH2]OC(=O)NC[N+](=O)[O-] + [CH]1CC1                 418
C-N   [NH]C(=O)OCC1CC1 + [CH2][N+](=O)[O-]                 409
C-H   O=C(NC[N+](=O)[O-])O[CH]C1CC1 + hydrogen atom ([H])  408
C-O   [O]C(=O)NC[N+](=O)[O-] + [CH2]C1CC1                  378
C-H   O=C(N[CH][N+](=O)[O-])OCC1CC1 + hydrogen atom ([H])  370
C-N   [CH2]NC(=O)OCC1CC1 + O=[N+][O-]                      236

O=C(NC[N+](=O)[O-])OCCc1ccccc1

bond  radicals formed                                             bond dissociation enthalpy (kJ/mol)
C-H   O=C(NC[N+](=O)[O-])OCCc1cc[c]cc1 + hydrogen atom ([H])      473
C-H   O=C(NC[N+](=O)[O-])OCCc1c[c]ccc1 + hydrogen atom ([H])      468
N-H   O=C([N]C[N+](=O)[O-])OCCc1ccccc1 + hydrogen atom ([H])      467
C-H   O=C(NC[N+](=O)[O-])OCCc1[c]cccc1 + hydrogen atom ([H])      467
C-C   [CH2]COC(=O)NC[N+](=O)[O-] + phenyl radical ([c]1ccccc1)    436
C-O   O=[C]NC[N+](=O)[O-] + [O]CCc1ccccc1                         431
C-N   O=[C]OCCc1ccccc1 + [NH]C[N+](=O)[O-]                        426
C-H   O=C(NC[N+](=O)[O-])O[CH]Cc1ccccc1 + hydrogen atom ([H])     417
C-N   [NH]C(=O)OCCc1ccccc1 + [CH2][N+](=O)[O-]                    409
C-O   [O]C(=O)NC[N+](=O)[O-] + [CH2]Cc1ccccc1                     392
C-H   O=C(NC[N+](=O)[O-])OC[CH]c1ccccc1 + hydrogen atom ([H])     376
C-H   O=C(N[CH][N+](=O)[O-])OCCc1ccccc1 + hydrogen atom ([H])     372
C-C   [CH2]OC(=O)NC[N+](=O)[O-] + benzyl radical ([CH2]c1ccccc1)  331
C-N   [CH2]NC(=O)OCCc1ccccc1 + O=[N+][O-]                         236

O=C(NC[N+](=O)[O-])OCCl

bond  radicals formed                                   bond dissociation enthalpy (kJ/mol)
N-H   O=C([N]C[N+](=O)[O-])OCCl + hydrogen atom ([H])   472
C-N   O=[C]OCCl + [NH]C[N+](=O)[O-]                     421
C-H   O=C(NC[N+](=O)[O-])O[CH]Cl + hydrogen atom ([H])  409
C-O   O=[C]NC[N+](=O)[O-] + [O]CCl                      406
C-N   [NH]C(=O)OCCl + [CH2][N+](=O)[O-]                 404
C-H   O=C(N[CH][N+](=O)[O-])OCCl + hydrogen atom ([H])  376
C-O   [O]C(=O)NC[N+](=O)[O-] + [CH2]Cl                  365
C-Cl  [CH2]OC(=O)NC[N+](=O)[O-] + chlorine atom ([Cl])  340
C-N   [CH2]NC(=O)OCCl + O=[N+][O-]                      232